Calculated positions (Å), displacements from the relaxed shape (Å), forces (kcal/mol/Å, ±0.2) and work on the way back, half of force times distance (kcal/mol), a distorted molecule. Atoms in the order of the SMILES, hydrogens last

O=S(=O)(O)COC(F)(F)F:

13
positions, displacements, forces, work
O 1.027 1.416 -2.610 -0.035 0.087 -0.266 20.1 -59.3 173.3 26.0
S 1.236 0.892 -1.010 0.000 0.000 0.000 -14.7 49.0 -159.0 0.0
O 1.783 1.716 0.007 0.000 0.000 0.000 0.7 6.4 -0.3 0.0
O 2.062 -0.449 -1.071 0.000 0.000 0.000 -3.4 0.8 -9.1 0.0
C -0.356 0.297 -0.483 0.000 0.000 0.000 -8.8 -0.5 -4.2 0.0
O -0.171 -0.333 0.773 0.000 0.000 0.000 4.5 1.4 -1.8 0.0
C -1.305 -0.787 1.346 0.000 0.000 0.000 -3.0 -1.8 1.2 0.0
F -0.980 -1.377 2.474 0.000 0.000 0.000 0.3 0.7 -0.9 0.0
F -2.164 0.198 1.602 0.000 0.000 0.000 0.7 0.1 -0.4 0.0
F -1.940 -1.665 0.566 0.000 0.000 0.000 1.0 0.8 0.3 0.0
H 2.491 -0.588 -0.216 0.000 0.000 0.000 1.0 1.3 2.3 0.0
H -0.713 -0.402 -1.236 0.000 0.000 0.000 0.7 0.8 -0.8 0.0
H -1.006 1.168 -0.410 0.000 0.000 0.000 1.0 0.3 -0.7 0.0

Sum of the work: 26.0 kcal/mol. Energy above the relaxed shape: 36.1 kcal/mol